Relaxed molecules, calculated positions (bohr). Atoms in no particular order

23
C9H8BrNO4
H 1.301 1.384 3.742
C -2.558 0.029 -1.184
H 7.332 1.350 -1.987
Br 3.828 3.500 -6.399
H -3.041 0.705 -3.052
H -0.212 4.118 -2.631
N -4.421 -5.130 3.227
O -6.002 -6.165 1.902
C 0.621 3.573 -0.831
C 4.089 1.209 -3.399
C -0.124 0.415 2.643
O -3.828 -5.806 5.353
O 6.433 0.223 -3.120
C -3.780 -2.082 -0.214
O 5.034 3.615 0.205
C 3.372 2.924 -1.203
C -1.323 -1.691 3.640
H -5.203 -3.081 -1.277
H 0.526 5.161 0.472
H 2.713 -0.256 -3.800
C -0.735 1.296 0.232
H -0.884 -2.397 5.500
C -3.136 -2.899 2.184

Bonds of each atom but hydrogen, with their lengths:
C2: H5 2.044, C14 2.625, C21 2.633
Br4: C10 3.784
N7: O8 2.308, O12 2.308, C23 2.778
O8: N7 2.308
C9: H6 2.057, C16 2.851, H19 2.056, C21 2.855
C10: Br4 3.784, O13 2.558, C16 2.877, H20 2.049
C11: H1 2.044, C17 2.620, C21 2.639
O12: N7 2.308
O13: H3 1.834, C10 2.558
C14: C2 2.625, H18 2.038, C23 2.614
O15: C16 2.285
C16: C9 2.851, C10 2.877, O15 2.285
C17: C11 2.620, H22 2.037, C23 2.620
C21: C2 2.633, C9 2.855, C11 2.639
C23: N7 2.778, C14 2.614, C17 2.620

Double bonds: N7=O12, O15=C16
Aromatic bonds: C2:C14, C2:C21, C11:C17, C11:C21, C14:C23, C17:C23

SMILES: O=C(Cc1ccc([N+](=O)[O-])cc1)[C@H](O)Br

Atoms in the order of the SMILES: O15, C16, C9, C21, C2, C14, C23, N7, O12, O8, C17, C11, C10, O13, Br4

---

16
C6H5NO4
H 4.103 -3.580 1.932
H -1.352 -2.011 -0.927
O -5.648 4.087 0.168
C -1.783 1.746 0.271
C 2.249 -0.365 0.429
C 3.830 -2.739 0.069
C -0.417 -0.374 -0.157
C -4.573 1.849 -0.287
H 0.985 3.570 1.477
O -5.717 0.065 -1.072
N 1.811 -6.084 -2.954
H -4.372 5.234 0.797
O -0.846 3.883 1.195
C 2.721 -4.617 -1.616
H 5.681 -2.171 -0.620
O 3.329 1.511 1.297

Bonds of each atom but hydrogen, with their lengths:
O3: C8 2.524, H12 1.827
C4: C7 2.558, C8 2.847, O13 2.510
C5: C6 2.875, C7 2.730, O16 2.332
C6: H1 2.062, C5 2.875, C14 2.756, H15 2.055
C7: H2 2.036, C4 2.558, C5 2.730
C8: O3 2.524, C4 2.847, O10 2.260
O10: C8 2.260
N11: C14 2.184
O13: C4 2.510, H9 1.879
C14: C6 2.756, N11 2.184
O16: C5 2.332

Double bonds: C4=C7, C5=O16, C8=O10
Triple bond: N11#C14

SMILES: N#CCC(=O)/C=C(\O)C(=O)O

Atoms in the order of the SMILES: N11, C14, C6, C5, O16, C7, C4, O13, C8, O10, O3